Isomers (computed, gas phase, 298.15 K)

C3H7ClN2O (±0.3 kcal/mol):

{"isomer": "CCNC(=O)NCl", "delta_h_relative_to_the_lowest_isomer_listed_kcal_per_mol": 0.0}
{"isomer": "ON[C@@H]1C[C@@H](Cl)N1", "delta_h_relative_to_the_lowest_isomer_listed_kcal_per_mol": 44.1}

C10H9F3S (±0.6 kcal/mol):

{"isomer": "Cc1cc(F)c(C(F)F)c2c1CCS2", "delta_h_relative_to_the_lowest_isomer_listed_kcal_per_mol": 0.0}
{"isomer": "FC(F)(F)c1cccc(/C=C/CS)c1", "delta_h_relative_to_the_lowest_isomer_listed_kcal_per_mol": 4.8}
{"isomer": "CSc1cccc(/C=C/C(F)(F)F)c1", "delta_h_relative_to_the_lowest_isomer_listed_kcal_per_mol": 5.8}
{"isomer": "FC(F)(F)c1ccc([C@@H]2C[C@H]2S)cc1", "delta_h_relative_to_the_lowest_isomer_listed_kcal_per_mol": 13.8}

C7H9F3O (±0.2 kcal/mol):

{"isomer": "CCC(=O)/C=C/CC(F)(F)F", "delta_h_relative_to_the_lowest_isomer_listed_kcal_per_mol": 0.0}
{"isomer": "CCC(=O)/C=C\\CC(F)(F)F", "delta_h_relative_to_the_lowest_isomer_listed_kcal_per_mol": 0.4}

C11H9FO (±0.2 kcal/mol):

{"isomer": "CC#C[C@@H]1O[C@@H]1c1ccc(F)cc1", "delta_h_relative_to_the_lowest_isomer_listed_kcal_per_mol": 0.0}
{"isomer": "CC#C[C@@H]1O[C@H]1c1ccc(F)cc1", "delta_h_relative_to_the_lowest_isomer_listed_kcal_per_mol": 0.1}

C8H15PS (±0.2 kcal/mol):

{"isomer": "C=C[C@@H](C)S/C=C/P(C)C", "delta_h_relative_to_the_lowest_isomer_listed_kcal_per_mol": 0.0}
{"isomer": "C=C[C@@H](C)S/C=C\\P(C)C", "delta_h_relative_to_the_lowest_isomer_listed_kcal_per_mol": 1.3}

C10H11NO2 (±0.2 kcal/mol):

{"isomer": "CC/C=C/c1cccc([N+](=O)[O-])c1", "delta_h_relative_to_the_lowest_isomer_listed_kcal_per_mol": 0.0}
{"isomer": "CC/C=C\\c1cccc([N+](=O)[O-])c1", "delta_h_relative_to_the_lowest_isomer_listed_kcal_per_mol": 1.9}

C13H17FN4O2 (±0.3 kcal/mol):

{"isomer": "C[C@@H](O[C@]12CCC[C@@]1(/N=N/c1ccc(F)[nH]1)C2)C(N)=O", "delta_h_relative_to_the_lowest_isomer_listed_kcal_per_mol": 0.0}
{"isomer": "C[C@@H](O[C@@]12CCC[C@]1(/N=N/c1ccc(F)[nH]1)C2)C(N)=O", "delta_h_relative_to_the_lowest_isomer_listed_kcal_per_mol": 1.7}

C4H10ClN3O (±0.4 kcal/mol):

{"isomer": "NCCNC(=O)NCCl", "delta_h_relative_to_the_lowest_isomer_listed_kcal_per_mol": 0.0}
{"isomer": "NC[C@@H](N)C(=O)NCCl", "delta_h_relative_to_the_lowest_isomer_listed_kcal_per_mol": 3.3}
{"isomer": "NCCNC(=O)[C@@H](N)Cl", "delta_h_relative_to_the_lowest_isomer_listed_kcal_per_mol": 3.5}